Enthalpies of homolysis, computed (gas phase, 298.15 K, from a machine-learned potential, ±2 kJ/mol):

**c1nnc2cnsc2n1**

| bond | radicals formed | enthalpy of homolysis (kJ/mol) |
| --- | --- | --- |
| C-H | [c]1nsc2ncnnc12 + [H] (hydrogen atom) | 464 |
| C-H | [c]1nnc2cnsc2n1 + [H] (hydrogen atom) | 465 |

**c1nnc2ncsc2n1**

| bond | radicals formed | enthalpy of homolysis (kJ/mol) |
| --- | --- | --- |
| C-H | [c]1nc2nncnc2s1 + [H] (hydrogen atom) | 460 |
| C-H | [c]1nnc2ncsc2n1 + [H] (hydrogen atom) | 467 |

**c1nnc2nocc2n1**

| bond | radicals formed | enthalpy of homolysis (kJ/mol) |
| --- | --- | --- |
| C-H | [c]1nnc2nocc2n1 + [H] (hydrogen atom) | 467 |
| C-H | [c]1onc2nncnc12 + [H] (hydrogen atom) | 500 |